Conformers (computed, isolated molecules, atoms numbered as in the SMILES, hydrogens last, ±0.1 kcal/mol)

C(=C/[C@H]1CC[C@@H]2CCS[C@H]21)/[C@@H]1CCCNC1

{"conformer": "1", "shape": "C1-C2-C3-C4 159°; C2-C1-C11-C12 -109°; C1 on C11 equatorial", "relative_energy_kcal_per_mol": 0.00}
{"conformer": "2", "shape": "C1-C2-C3-C4 136°; C2-C1-C11-C12 -138°; C1 on C11 equatorial", "relative_energy_kcal_per_mol": 0.38}
{"conformer": "3", "shape": "C1-C2-C3-C4 127°; C2-C1-C11-C12 -114°; C1 on C11 equatorial", "relative_energy_kcal_per_mol": 0.52}
{"conformer": "4", "shape": "C1-C2-C3-C4 -22°; C2-C1-C11-C12 -126°; C1 on C11 equatorial", "relative_energy_kcal_per_mol": 1.72}
{"conformer": "5", "shape": "C1-C2-C3-C4 -21°; C2-C1-C11-C12 -130°; C1 on C11 equatorial", "relative_energy_kcal_per_mol": 2.48}

C#CC/C=C/C(=O)OCCc1ccccc1

{"conformer": "1", "shape": "C2-C3-C4-C5 0°; C4-C5-C6-O7 0°; C5-C6-O8-C9 -179°; C6-O8-C9-C10 82°; O8-C9-C10-C11 178°", "relative_energy_kcal_per_mol": 0.00}
{"conformer": "2", "shape": "C2-C3-C4-C5 1°; C4-C5-C6-O7 2°; C5-C6-O8-C9 178°; C6-O8-C9-C10 -173°; O8-C9-C10-C11 65°", "relative_energy_kcal_per_mol": 0.56}
{"conformer": "3", "shape": "C2-C3-C4-C5 -2°; C4-C5-C6-O7 0°; C5-C6-O8-C9 173°; C6-O8-C9-C10 -106°; O8-C9-C10-C11 61°", "relative_energy_kcal_per_mol": 0.68}
{"conformer": "4", "shape": "C2-C3-C4-C5 0°; C4-C5-C6-O7 -179°; C5-C6-O8-C9 -178°; C6-O8-C9-C10 82°; O8-C9-C10-C11 177°", "relative_energy_kcal_per_mol": 0.73}
{"conformer": "5", "shape": "C2-C3-C4-C5 123°; C4-C5-C6-O7 -1°; C5-C6-O8-C9 180°; C6-O8-C9-C10 -82°; O8-C9-C10-C11 -179°", "relative_energy_kcal_per_mol": 1.03}

C#CC/C=C\C(=O)OCCc1ccccc1

{"conformer": "1", "shape": "C2-C3-C4-C5 -140°; C4-C5-C6-O7 -27°; C5-C6-O8-C9 -171°; C6-O8-C9-C10 97°; O8-C9-C10-C11 -60°", "relative_energy_kcal_per_mol": 0.00}
{"conformer": "2", "shape": "C2-C3-C4-C5 -144°; C4-C5-C6-O7 -9°; C5-C6-O8-C9 -180°; C6-O8-C9-C10 82°; O8-C9-C10-C11 180°", "relative_energy_kcal_per_mol": 0.71}
{"conformer": "3", "shape": "C2-C3-C4-C5 -138°; C4-C5-C6-O7 -7°; C5-C6-O8-C9 -179°; C6-O8-C9-C10 82°; O8-C9-C10-C11 180°", "relative_energy_kcal_per_mol": 0.73}
{"conformer": "4", "shape": "C2-C3-C4-C5 -141°; C4-C5-C6-O7 -10°; C5-C6-O8-C9 -180°; C6-O8-C9-C10 -83°; O8-C9-C10-C11 -178°", "relative_energy_kcal_per_mol": 0.78}